**Bonds broken and formed (calculated, isolated molecules, 298.15 K, bond dissociation enthalpies in kcal/mol, ±0.6 kcal/mol)**

CC(=O)ON1CCC(O)CC1=O + hydrogen fluoride (F) → O=C1CC(O)CCN1F + acetic acid (CC(=O)O)
Broken: N-O in CC(=O)ON1CCC(O)CC1=O 59.9, F-H in hydrogen fluoride (F) 136.3
Formed: N-F in O=C1CC(O)CCN1F 71.7, O-H in acetic acid (CC(=O)O) 109.3
ΔH = 196.2 - 181.0 = 15.2 kcal/mol